# Calculated electron affinities of radicals (gas phase, 298.15 K, from a machine-learned potential, ±0.7 kcal/mol)

{"radical": "N#CN1CCCCCCC1C([O])C1CCCSc2snnc21", "anion": "N#CN1CCCCCCC1C([O-])C1CCCSc2snnc21", "electron_affinity_kcal_per_mol": 64.4}